Computed conformers (isolated molecules, atoms numbered as in the SMILES, hydrogens last, from a machine-learned potential, ±0.4 kJ/mol):

C[C@@H]1O[C@H]1NC(=O)c1ccccc1

conformer  shape                                                  ΔE (kJ/mol)
1          O3-C4-N5-C6 -114°; C4-N5-C6-O7 -7°; N5-C6-C8-C9 -159°  0.00
2          O3-C4-N5-C6 -129°; C4-N5-C6-O7 -9°; N5-C6-C8-C9 -28°   0.47
3          O3-C4-N5-C6 -139°; C4-N5-C6-O7 -7°; N5-C6-C8-C9 153°   0.62
4          O3-C4-N5-C6 -109°; C4-N5-C6-O7 -165°; N5-C6-C8-C9 39°  6.69

C[C@@H]1O[C@@H]2[C@@H](CC[C@H]1Cl)[C@H]1CCC[C@H](CN)[C@@H]1N2CCO

conformer  shape                                                                                                                                                                           ΔE (kJ/mol)
1          C13-C14-C15-N16 55°; C14-C15-N16-H43 -178°; C17-N18-C19-C20 -159°; N18-C19-C20-O21 54°; C19-C20-O21-H50 -51°                                                                    0.00
2          C13-C14-C15-N16 176°; C14-C15-N16-H43 69°; C17-N18-C19-C20 -99°; N18-C19-C20-O21 72°; C19-C20-O21-H50 -86°; hydrogen bond N16-H···N18 2.29 Å; hydrogen bond O21-H···N16 1.85 Å  5.18
3          C13-C14-C15-N16 61°; C14-C15-N16-H43 -69°; C17-N18-C19-C20 -165°; N18-C19-C20-O21 -79°; C19-C20-O21-H50 62°; hydrogen bond O21-H···O3 1.83 Å                                    5.42
4          C13-C14-C15-N16 168°; C14-C15-N16-H43 77°; C17-N18-C19-C20 -156°; N18-C19-C20-O21 -69°; C19-C20-O21-H50 54°; hydrogen bond O21-H···O3 1.84 Å                                    6.43
5          C13-C14-C15-N16 -58°; C14-C15-N16-H43 -152°; C17-N18-C19-C20 -159°; N18-C19-C20-O21 49°; C19-C20-O21-H50 -49°; hydrogen bond O21-H···N18 2.25 Å                                 11.01

C[C@@H]1O[C@@H]2S[C@@](NO)(C(F)(F)F)O[C@@H]2C[C@@H]1C(=O)O

conformer  shape                                                                                                                                                                                                               ΔE (kJ/mol)
1          S5-C6-N7-O8 -39°; C6-N7-O8-H26 -87°; S5-C6-C9-F10 63°; C15-C16-C17-O18 -120°; C16-C17-O19-H31 -178°; C1 on C2 equatorial; S5 on C4 equatorial; O13 on C14 axial; C17 on C16 axial; hydrogen bond O8-H···O18 1.91 Å  0.00
2          S5-C6-N7-O8 -167°; C6-N7-O8-H26 -116°; S5-C6-C9-F10 66°; C15-C16-C17-O18 -127°; C16-C17-O19-H31 -174°; C1 on C2 equatorial; S5 on C4 equatorial; O13 on C14 axial; C17 on C16 axial                                 0.03
3          S5-C6-N7-O8 -161°; C6-N7-O8-H26 65°; S5-C6-C9-F10 66°; C15-C16-C17-O18 81°; C16-C17-O19-H31 5°; C1 on C2 equatorial; S5 on C4 equatorial; O13 on C14 axial; C17 on C16 axial; hydrogen bond O19-H···O3 1.82 Å       11.61
4          S5-C6-N7-O8 -160°; C6-N7-O8-H26 48°; S5-C6-C9-F10 -53°; C15-C16-C17-O18 162°; C16-C17-O19-H31 178°; C1 on C2 equatorial; S5 on C4 equatorial; O13 on C14 axial; C17 on C16 axial; hydrogen bond O8-H···O13 2.10 Å   16.69
5          S5-C6-N7-O8 -65°; C6-N7-O8-H26 117°; S5-C6-C9-F10 -178°; C15-C16-C17-O18 -2°; C16-C17-O19-H31 -180°; C1 on C2 axial; S5 on C4 axial; O13 on C14 equatorial; C17 on C16 equatorial                                   20.07

C[C@@H]1O[C@@H]2S[C@@](NO)(C(F)(F)F)O[C@@H]2C[C@H]1C(=O)O

conformer  shape                                                                                                                                                                                                             ΔE (kJ/mol)
1          S5-C6-N7-O8 -51°; C6-N7-O8-H26 -108°; S5-C6-C9-F10 60°; C15-C16-C17-O18 78°; C16-C17-O19-H31 177°; C1 on C2 equatorial; S5 on C4 equatorial; O13 on C14 axial; C17 on C16 equatorial                              0.00
2          S5-C6-N7-O8 69°; C6-N7-O8-H26 -114°; S5-C6-C9-F10 -169°; C15-C16-C17-O18 -114°; C16-C17-O19-H31 -179°; C1 on C2 equatorial; S5 on C4 equatorial; O13 on C14 axial; C17 on C16 equatorial                          3.58
3          S5-C6-N7-O8 -57°; C6-N7-O8-H26 42°; S5-C6-C9-F10 61°; C15-C16-C17-O18 62°; C16-C17-O19-H31 0°; C1 on C2 equatorial; S5 on C4 equatorial; O13 on C14 axial; C17 on C16 equatorial; hydrogen bond O8-H···O3 2.26 Å  10.86
4          S5-C6-N7-O8 -165°; C6-N7-O8-H26 48°; S5-C6-C9-F10 -55°; C15-C16-C17-O18 13°; C16-C17-O19-H31 -179°; hydrogen bond O8-H···O13 2.19 Å                                                                               13.84
5          S5-C6-N7-O8 -68°; C6-N7-O8-H26 112°; S5-C6-C9-F10 -57°; C15-C16-C17-O18 87°; C16-C17-O19-H31 177°                                                                                                                 17.42

C[C@@H]1O[C@@H]2S[C@](NO)(C(F)(F)F)O[C@@H]2C[C@H]1C(=O)O

conformer  shape                                                                                                                                                                                     ΔE (kJ/mol)
1          S5-C6-N7-O8 -164°; C6-N7-O8-H26 -109°; S5-C6-C9-F10 70°; C15-C16-C17-O18 56°; C16-C17-O19-H31 -180°; C1 on C2 equatorial; S5 on C4 equatorial; O13 on C14 axial; C17 on C16 equatorial    0.00
2          S5-C6-N7-O8 -37°; C6-N7-O8-H26 -112°; S5-C6-C9-F10 -55°; C15-C16-C17-O18 56°; C16-C17-O19-H31 -180°; C1 on C2 equatorial; S5 on C4 equatorial; O13 on C14 axial; C17 on C16 equatorial    2.84
3          S5-C6-N7-O8 -38°; C6-N7-O8-H26 -111°; S5-C6-C9-F10 -175°; C15-C16-C17-O18 -117°; C16-C17-O19-H31 180°; C1 on C2 equatorial; S5 on C4 equatorial; O13 on C14 axial; C17 on C16 equatorial  6.55
4          S5-C6-N7-O8 -166°; C6-N7-O8-H26 -109°; S5-C6-C9-F10 -49°; C15-C16-C17-O18 14°; C16-C17-O19-H31 -178°                                                                                      14.97

C[C@@H]1OC[C@@H](/C=C\[C@]2(O)C[C@@H]3CCCCC[C@@]3(O)C2)[C@H]1P(C)C

conformer  shape                                                                                               ΔE (kJ/mol)
1          C4-C5-C6-C7 -146°; C6-C7-C8-O9 -12°; C7-C8-O9-H33 -61°; C16-C17-O18-H47 -58°; C5-C20-P21-C22 -158°  0.00
2          C4-C5-C6-C7 -140°; C6-C7-C8-O9 118°; C7-C8-O9-H33 -59°; C16-C17-O18-H47 64°; C5-C20-P21-C22 -84°    15.54
3          C4-C5-C6-C7 47°; C6-C7-C8-O9 17°; C7-C8-O9-H33 61°; C16-C17-O18-H47 -65°; C5-C20-P21-C22 -76°       17.07
4          C4-C5-C6-C7 -113°; C6-C7-C8-O9 -50°; C7-C8-O9-H33 -173°; C16-C17-O18-H47 66°; C5-C20-P21-C22 -72°   18.91
5          C4-C5-C6-C7 -142°; C6-C7-C8-O9 -13°; C7-C8-O9-H33 -169°; C16-C17-O18-H47 64°; C5-C20-P21-C22 -86°   19.54